Calculated geometry (isolated molecules, Å, at the energy minimum)

13
C4H7NO
C 0.272 0.639 1.018
O 1.154 1.275 0.467
H -0.219 -0.090 -2.818
H 1.155 -1.045 -2.303
C -0.468 -0.500 0.415
C -0.395 -0.896 -0.861
C 0.423 -0.310 -1.964
N -0.110 0.919 2.298
H -0.914 0.490 2.712
H 0.291 1.727 2.737
H -1.125 -1.045 1.082
H -1.007 -1.749 -1.133
H 0.944 0.585 -1.650
SMILES: C/C=C\C(N)=O

14
C3H9NSi
H -0.263 0.819 -1.296
H 3.016 1.624 -0.139
H 1.987 1.770 -1.428
H -2.387 -2.546 0.650
H -2.060 0.405 0.480
N 2.072 1.822 -0.425
H -1.549 -1.872 -1.494
C -1.088 -0.091 0.551
Si -1.275 -1.860 -0.041
C 1.108 1.075 0.261
H -0.818 -0.100 1.609
H -0.026 -2.608 0.206
H 1.335 0.917 1.309
C -0.052 0.645 -0.245
SMILES: N/C=C/C[SiH3]

14
C3H9NSi
H 0.937 -1.906 0.779
C -1.619 0.185 -0.381
C -0.426 0.481 -0.913
H -0.359 0.521 -1.991
H 1.478 1.418 -0.624
H 2.096 -1.460 -1.279
H -2.818 0.234 1.253
H -2.469 0.017 -1.027
C 0.833 0.691 -0.127
H -1.202 0.385 1.603
H 3.032 -0.729 0.807
N -1.883 -0.009 0.975
H 0.628 1.097 0.868
Si 1.771 -0.925 0.058
SMILES: N/C=C\C[SiH3]